Bond lengths and angles, computed (isolated molecules, atoms numbered as in the SMILES, hydrogens last)

**Fc1ccoc1S[C@@H]1CC[C@H]1OC(F)(F)F**

bond,length (Å)
F1-C2,1.325
C2:C3,1.419
C3:C4,1.358
C4:O5,1.352
O5:C6,1.377
C6-S7,1.724
S7-C8,1.804
C8-C9,1.543
C9-C10,1.547
C10-C11,1.536
C11-O12,1.426
O12-C13,1.338
C13-F14,1.320
C13-F15,1.340
C13-F16,1.337
C6:C2,1.362
C11-C8,1.525

angle,value (degrees)
F1-C2-C3,125.3
F1-C2-C6,125.6
C3-C2-C6,109.1
C2-C3-C4,104.3
C3-C4-O5,111.6
C4-O5-C6,107.4
O5-C6-S7,119.9
O5-C6-C2,107.5
S7-C6-C2,132.6
C6-S7-C8,100.8
S7-C8-C9,121.7
S7-C8-C11,120.9
C9-C8-C11,87.9
C8-C9-C10,87.6

**Fc1cn(CC2CCc3ccccc3CC2)nc1Br**

bond,length (Å)
F1-C2,1.327
C2:C3,1.375
C3:N4,1.353
N4-C5,1.450
C5-C6,1.526
C6-C7,1.526
C7-C8,1.533
C8-C9,1.504
C9:C10,1.394
C10:C11,1.391
C11:C12,1.388
C12:C13,1.391
C13:C14,1.394
C14-C15,1.504
C15-C16,1.532
N4:N17,1.341
N17:C18,1.328
C18-Br19,1.857
C18:C2,1.398
C16-C6,1.525
C14:C9,1.402

angle,value (degrees)
F1-C2-C3,127.3
F1-C2-C18,126.9
C3-C2-C18,105.8
C2-C3-N4,105.4
C3-N4-C5,127.7
C3-N4-N17,113.0
C5-N4-N17,119.1
N4-C5-C6,112.5
C5-C6-C7,108.3
C5-C6-C16,110.7
C7-C6-C16,114.8
C6-C7-C8,114.5
C7-C8-C9,114.0
C8-C9-C10,119.8

**Fc1cn[nH]n1**

bond,length (Å)
F1-C2,1.316
C2:C3,1.396
C3:N4,1.333
N4:N5,1.319
N5:N6,1.327
N6:C2,1.318

angle,value (degrees)
F1-C2-C3,128.1
F1-C2-N6,121.1
C3-C2-N6,110.9
C2-C3-N4,107.0
C3-N4-N5,103.5
N4-N5-N6,116.9
N5-N6-C2,101.7